## Computed bond lengths and angles (gas phase, atoms numbered as in the SMILES, hydrogens last)

### O=C[C@@H](/C=C\c1ccc(F)cc1)c1ccco1

| bond | length (Å) |
| --- | --- |
| O1=C2 | 1.204 |
| C2-C3 | 1.526 |
| C3-C4 | 1.498 |
| C4=C5 | 1.339 |
| C5-C6 | 1.471 |
| C6:C7 | 1.399 |
| C7:C8 | 1.388 |
| C8:C9 | 1.383 |
| C9-F10 | 1.343 |
| C9:C11 | 1.382 |
| C11:C12 | 1.390 |
| C3-C13 | 1.495 |
| C13:C14 | 1.356 |
| C14:C15 | 1.434 |
| C15:C16 | 1.353 |
| C16:O17 | 1.363 |
| C12:C6 | 1.399 |
| O17:C13 | 1.365 |
| C2-H18 | 1.103 |
| C3-H19 | 1.097 |
| C4-H20 | 1.082 |
| C5-H21 | 1.084 |
| C7-H22 | 1.082 |
| C8-H23 | 1.080 |
| C11-H24 | 1.080 |
| C12-H25 | 1.081 |
| C14-H26 | 1.075 |
| C15-H27 | 1.075 |
| C16-H28 | 1.074 |

| angle | value (degrees) |
| --- | --- |
| O1-C2-C3 | 124.1 |
| C2-C3-C4 | 111.3 |
| C2-C3-C13 | 108.4 |
| C4-C3-C13 | 112.7 |
| C3-C4-C5 | 126.1 |
| C4-C5-C6 | 127.7 |
| C5-C6-C7 | 118.7 |
| C5-C6-C12 | 123.0 |
| C7-C6-C12 | 118.3 |
| C6-C7-C8 | 121.4 |
| C7-C8-C9 | 118.4 |
| C8-C9-F10 | 118.9 |
| C8-C9-C11 | 122.2 |
| F10-C9-C11 | 119.0 |

### O=C(OCC(F)F)c1cc(S)nn1B(O)O

| bond | length (Å) |
| --- | --- |
| O1=C2 | 1.212 |
| C2-O3 | 1.335 |
| O3-C4 | 1.425 |
| C4-C5 | 1.504 |
| C5-F6 | 1.353 |
| C5-F7 | 1.353 |
| C2-C8 | 1.467 |
| C8:C9 | 1.378 |
| C9:C10 | 1.406 |
| C10-S11 | 1.750 |
| C10:N12 | 1.324 |
| N12:N13 | 1.359 |
| N13-B14 | 1.504 |
| B14-O15 | 1.336 |
| B14-O16 | 1.346 |
| N13:C8 | 1.369 |
| C4-H17 | 1.088 |
| C4-H18 | 1.088 |
| C5-H19 | 1.090 |
| C9-H20 | 1.075 |
| S11-H21 | 1.336 |
| O15-H22 | 0.969 |
| O16-H23 | 0.963 |

| angle | value (degrees) |
| --- | --- |
| O1-C2-O3 | 122.4 |
| O1-C2-C8 | 127.1 |
| O3-C2-C8 | 110.4 |
| C2-O3-C4 | 114.7 |
| O3-C4-C5 | 107.0 |
| C4-C5-F6 | 110.4 |
| C4-C5-F7 | 110.4 |
| F6-C5-F7 | 107.5 |
| C2-C8-C9 | 126.1 |
| C2-C8-N13 | 125.6 |
| C9-C8-N13 | 108.3 |
| C8-C9-C10 | 104.3 |
| C9-C10-S11 | 129.9 |
| C9-C10-N12 | 111.2 |

### COc1ccc(C2CC2)nc1

| bond | length (Å) |
| --- | --- |
| C1-O2 | 1.416 |
| O2-C3 | 1.359 |
| C3:C4 | 1.395 |
| C4:C5 | 1.378 |
| C5:C6 | 1.402 |
| C6-C7 | 1.481 |
| C7-C8 | 1.508 |
| C8-C9 | 1.497 |
| C6:N10 | 1.331 |
| N10:C11 | 1.341 |
| C11:C3 | 1.389 |
| C9-C7 | 1.508 |
| C1-H12 | 1.091 |
| C1-H13 | 1.084 |
| C1-H14 | 1.091 |
| C4-H15 | 1.081 |
| C5-H16 | 1.081 |
| C7-H17 | 1.079 |
| C8-H18 | 1.080 |
| C8-H19 | 1.079 |
| C9-H20 | 1.079 |
| C9-H21 | 1.080 |
| C11-H22 | 1.080 |

| angle | value (degrees) |
| --- | --- |
| C1-O2-C3 | 116.4 |
| O2-C3-C4 | 116.7 |
| O2-C3-C11 | 125.2 |
| C4-C3-C11 | 118.1 |
| C3-C4-C5 | 118.8 |
| C4-C5-C6 | 119.6 |
| C5-C6-C7 | 122.4 |
| C5-C6-N10 | 121.5 |
| C7-C6-N10 | 116.1 |
| C6-C7-C8 | 120.6 |
| C6-C7-C9 | 120.6 |
| C8-C7-C9 | 59.5 |
| C7-C8-C9 | 60.3 |
| C8-C9-C7 | 60.2 |

### N#C[C@@H](S[C@@H]1CCC[C@@H](O)C1)C1(Br)CNCNC1

| bond | length (Å) |
| --- | --- |
| N1#C2 | 1.157 |
| C2-C3 | 1.467 |
| C3-S4 | 1.826 |
| S4-C5 | 1.817 |
| C5-C6 | 1.524 |
| C6-C7 | 1.527 |
| C7-C8 | 1.525 |
| C8-C9 | 1.524 |
| C9-O10 | 1.427 |
| C9-C11 | 1.521 |
| C3-C12 | 1.542 |
| C12-Br13 | 1.960 |
| C12-C14 | 1.532 |
| C14-N15 | 1.451 |
| N15-C16 | 1.445 |
| C16-N17 | 1.461 |
| N17-C18 | 1.452 |
| C11-C5 | 1.524 |
| C18-C12 | 1.529 |
| C3-H19 | 1.092 |
| C5-H20 | 1.091 |
| C6-H21 | 1.095 |
| C6-H22 | 1.090 |
| C7-H23 | 1.090 |
| C7-H24 | 1.092 |
| C8-H25 | 1.093 |
| C8-H26 | 1.094 |
| C9-H27 | 1.094 |
| O10-H28 | 0.959 |
| C11-H29 | 1.091 |
| C11-H30 | 1.092 |
| C14-H31 | 1.096 |
| C14-H32 | 1.088 |
| N15-H33 | 1.013 |
| C16-H34 | 1.088 |
| C16-H35 | 1.099 |
| N17-H36 | 1.011 |
| C18-H37 | 1.090 |
| C18-H38 | 1.101 |

| angle | value (degrees) |
| --- | --- |
| N1-C2-C3 | 179.1 |
| C2-C3-S4 | 108.6 |
| C2-C3-C12 | 110.5 |
| S4-C3-C12 | 114.4 |
| C3-S4-C5 | 99.6 |
| S4-C5-C6 | 107.9 |
| S4-C5-C11 | 111.8 |
| C6-C5-C11 | 110.8 |
| C5-C6-C7 | 109.9 |
| C6-C7-C8 | 111.3 |
| C7-C8-C9 | 111.8 |
| C8-C9-O10 | 111.7 |
| C8-C9-C11 | 111.0 |
| O10-C9-C11 | 106.2 |

### N#C[C@@H](S[C@@H]1CCC[C@H](O)C1)C1(Br)CNCNC1

| bond | length (Å) |
| --- | --- |
| N1#C2 | 1.157 |
| C2-C3 | 1.465 |
| C3-S4 | 1.828 |
| S4-C5 | 1.816 |
| C5-C6 | 1.523 |
| C6-C7 | 1.527 |
| C7-C8 | 1.525 |
| C8-C9 | 1.520 |
| C9-O10 | 1.420 |
| C9-C11 | 1.518 |
| C3-C12 | 1.540 |
| C12-Br13 | 1.960 |
| C12-C14 | 1.538 |
| C14-N15 | 1.449 |
| N15-C16 | 1.446 |
| C16-N17 | 1.459 |
| N17-C18 | 1.451 |
| C11-C5 | 1.527 |
| C18-C12 | 1.526 |
| C3-H19 | 1.091 |
| C5-H20 | 1.093 |
| C6-H21 | 1.093 |
| C6-H22 | 1.091 |
| C7-H23 | 1.090 |
| C7-H24 | 1.093 |
| C8-H25 | 1.093 |
| C8-H26 | 1.093 |
| C9-H27 | 1.098 |
| O10-H28 | 0.959 |
| C11-H29 | 1.090 |
| C11-H30 | 1.093 |
| C14-H31 | 1.089 |
| C14-H32 | 1.094 |
| N15-H33 | 1.014 |
| C16-H34 | 1.088 |
| C16-H35 | 1.099 |
| N17-H36 | 1.011 |
| C18-H37 | 1.103 |
| C18-H38 | 1.087 |

| angle | value (degrees) |
| --- | --- |
| N1-C2-C3 | 178.1 |
| C2-C3-S4 | 109.6 |
| C2-C3-C12 | 110.4 |
| S4-C3-C12 | 111.6 |
| C3-S4-C5 | 101.4 |
| S4-C5-C6 | 113.3 |
| S4-C5-C11 | 106.1 |
| C6-C5-C11 | 110.9 |
| C5-C6-C7 | 110.2 |
| C6-C7-C8 | 110.9 |
| C7-C8-C9 | 110.9 |
| C8-C9-O10 | 112.1 |
| C8-C9-C11 | 110.9 |
| O10-C9-C11 | 106.3 |

### N#C[C@@H](S[C@H]1CCC[C@@H](O)C1)C1(Br)CNCNC1

| bond | length (Å) |
| --- | --- |
| N1#C2 | 1.157 |
| C2-C3 | 1.467 |
| C3-S4 | 1.826 |
| S4-C5 | 1.817 |
| C5-C6 | 1.523 |
| C6-C7 | 1.527 |
| C7-C8 | 1.525 |
| C8-C9 | 1.515 |
| C9-O10 | 1.420 |
| C9-C11 | 1.524 |
| C3-C12 | 1.541 |
| C12-Br13 | 1.962 |
| C12-C14 | 1.524 |
| C14-N15 | 1.451 |
| N15-C16 | 1.460 |
| C16-N17 | 1.446 |
| N17-C18 | 1.450 |
| C11-C5 | 1.526 |
| C18-C12 | 1.537 |
| C3-H19 | 1.091 |
| C5-H20 | 1.093 |
| C6-H21 | 1.093 |
| C6-H22 | 1.092 |
| C7-H23 | 1.090 |
| C7-H24 | 1.094 |
| C8-H25 | 1.090 |
| C8-H26 | 1.093 |
| C9-H27 | 1.098 |
| O10-H28 | 0.960 |
| C11-H29 | 1.094 |
| C11-H30 | 1.092 |
| C14-H31 | 1.103 |
| C14-H32 | 1.088 |
| N15-H33 | 1.011 |
| C16-H34 | 1.099 |
| C16-H35 | 1.087 |
| N17-H36 | 1.014 |
| C18-H37 | 1.089 |
| C18-H38 | 1.094 |

| angle | value (degrees) |
| --- | --- |
| N1-C2-C3 | 179.0 |
| C2-C3-S4 | 108.6 |
| C2-C3-C12 | 110.5 |
| S4-C3-C12 | 114.5 |
| C3-S4-C5 | 100.4 |
| S4-C5-C6 | 112.8 |
| S4-C5-C11 | 106.9 |
| C6-C5-C11 | 110.7 |
| C5-C6-C7 | 110.4 |
| C6-C7-C8 | 111.0 |
| C7-C8-C9 | 110.9 |
| C8-C9-O10 | 107.2 |
| C8-C9-C11 | 111.1 |
| O10-C9-C11 | 111.3 |